Distorted molecules: calculated positions (Å) and forces (eV/Å, ±0.009); atoms in the order of the SMILES, hydrogens last

## CC(=O)NCCOc1ccccc1

Energy above the relaxed shape: 0.379 eV

26
positions, forces
C 2.349 -1.947 2.762 -0.008 0.038 -0.014
C 2.295 -1.938 1.255 0.007 -0.032 0.004
O 2.148 -2.960 0.606 -0.002 0.017 0.002
N 2.431 -0.719 0.665 0.000 0.024 0.029
C 2.233 -0.570 -0.759 0.010 -0.027 -0.038
C 0.771 -0.445 -1.121 0.007 0.020 0.007
O 0.305 0.758 -0.529 0.022 -0.026 -0.011
C -1.020 1.050 -0.659 0.013 -0.018 0.000
C -1.933 0.249 -1.338 0.005 0.046 0.020
C -3.268 0.649 -1.408 -0.049 -0.040 -0.026
C -3.693 1.825 -0.813 0.075 -0.073 -0.036
C -2.768 2.619 -0.137 1.889 -5.494 -2.783
C -1.440 2.237 -0.057 -0.033 -0.104 -0.075
H 2.617 -0.981 3.184 0.000 -0.003 -0.001
H 1.374 -2.245 3.140 -0.003 -0.007 0.003
H 3.072 -2.694 3.078 0.013 -0.018 0.005
H 2.365 0.100 1.241 -0.004 -0.012 -0.009
H 2.646 -1.451 -1.247 -0.009 0.022 0.009
H 2.774 0.312 -1.099 -0.006 -0.007 0.008
H 0.648 -0.404 -2.207 0.001 -0.001 0.004
H 0.220 -1.303 -0.731 -0.006 -0.001 0.002
H -1.627 -0.671 -1.810 0.004 -0.011 -0.007
H -3.974 0.022 -1.936 0.016 0.007 0.004
H -4.729 2.125 -0.875 0.000 0.007 0.008
H -3.046 3.430 0.276 -1.954 5.680 2.886
H -0.711 2.841 0.463 0.011 0.015 0.011

Bond to hydrogen, length, relaxed length, force on H away from its neighbour:
C1–H14 1.088 1.088 -0.003
C1–H15 1.087 1.087 0.006
C1–H16 1.087 1.087 0.022
N4–H17 1.003 1.003 -0.015
C5–H18 1.089 1.089 -0.025
C5–H19 1.089 1.089 -0.011
C6–H20 1.094 1.094 -0.004
C6–H21 1.092 1.092 0.005
C9–H22 1.078 1.078 0.014
C10–H23 1.082 1.082 -0.016
C11–H24 1.080 1.080 0.001
C12–H25 0.952 1.081 6.664
C13–H26 1.080 1.080 0.021

## CC(=O)C[C@H]1C(=O)OC[C@@H]1[C@@H]1CO1

Energy above the relaxed shape: 1.789 eV

25
positions, forces
C -2.529 1.326 -1.649 -0.795 1.168 -2.637
C -1.758 0.349 -0.959 -2.825 -2.270 5.818
O -2.306 -0.142 0.105 2.220 1.012 -3.113
C -0.442 -0.070 -1.386 0.761 2.375 -3.904
C 0.340 -0.855 -0.490 1.882 -3.769 1.364
C 1.525 -1.563 -1.278 0.109 -0.901 1.439
O 1.521 -2.077 -2.362 -0.190 0.801 0.330
O 2.602 -1.715 -0.418 -1.020 0.684 0.167
C 2.269 -1.161 0.917 -1.399 -0.949 -2.288
C 1.108 -0.189 0.664 0.058 -0.770 -0.729
C 0.309 -0.066 1.883 2.107 7.765 -0.914
C -0.239 1.301 2.267 5.078 -0.908 -3.953
O 0.946 0.731 2.899 -0.773 0.042 -0.037
H -2.662 1.005 -2.687 0.299 0.173 -0.196
H -2.071 2.297 -1.679 0.483 0.406 -0.085
H -3.525 1.459 -1.307 -0.617 -0.181 0.870
H -0.539 -0.582 -2.391 -0.082 0.173 0.954
H 0.160 0.856 -1.728 -0.887 -1.018 0.622
H -0.299 -1.772 -0.100 1.203 1.746 -0.517
H 1.998 -2.004 1.554 -0.049 0.144 0.025
H 3.114 -0.671 1.257 1.624 0.769 0.766
H 1.506 0.787 0.343 -0.145 -0.296 0.113
H -0.223 -0.809 2.154 -3.337 -5.315 2.195
H -1.035 1.415 2.827 -3.729 0.174 2.877
H -0.050 2.160 1.561 0.023 -1.053 0.832

Bond to hydrogen, length, relaxed length, force on H away from its neighbour:
C1–H14 1.095 1.090 0.099
C1–H15 1.074 1.091 0.575
C1–H16 1.061 1.085 0.837
C4–H17 1.132 1.094 -0.918
C4–H18 1.156 1.094 -1.461
C5–H19 1.184 1.096 -2.172
C9–H20 1.091 1.091 -0.085
C9–H21 1.034 1.084 1.943
C10–H22 1.102 1.093 -0.347
C11–H23 0.953 1.086 6.630
C12–H24 0.980 1.082 4.694
C12–H25 1.128 1.084 -1.319

## C#CC(=O)/C=C\[C@H](O)c1ccc(OC)cc1

Energy above the relaxed shape: 2.800 eV

28
positions, forces
C -5.247 3.923 -0.996 3.493 -4.292 2.090
C -4.502 2.979 -0.561 -4.987 5.933 -2.998
C -3.667 1.947 -0.099 3.251 6.619 -0.025
O -4.057 0.880 0.031 -1.821 -7.088 0.910
C -2.305 2.478 0.255 0.176 -3.353 0.599
C -1.325 1.564 0.483 0.484 1.276 -0.376
C -1.309 0.089 0.200 2.183 -1.339 0.111
O -1.921 -0.672 1.338 -1.653 2.173 -2.863
C 0.208 -0.436 -0.040 -4.501 -0.742 3.640
C 0.726 -1.377 0.865 -3.920 1.188 1.586
C 1.929 -1.850 0.742 7.214 -1.085 -3.267
C 2.837 -1.437 -0.441 -10.061 2.715 2.660
O 4.002 -1.796 -0.630 5.450 -2.866 -0.578
C 4.545 -2.812 0.277 2.588 3.989 0.451
C 2.136 -0.510 -1.309 5.597 -2.538 -0.308
C 0.893 -0.086 -1.110 -1.727 2.911 -2.462
H -5.855 4.733 -1.310 -0.093 0.069 -0.081
H -2.135 3.474 0.558 -0.184 1.039 -0.184
H -0.374 2.014 0.766 -0.027 -0.343 0.242
H -1.747 -0.079 -0.804 -0.588 -0.249 0.846
H -2.876 -0.349 1.150 1.829 -1.045 0.886
H 0.146 -1.724 1.751 0.197 0.565 -0.953
H 2.445 -2.529 1.403 -0.681 -0.138 0.434
H 4.052 -3.705 0.306 -1.683 -2.108 -0.310
H 4.555 -2.328 1.297 0.121 -0.741 -0.948
H 5.594 -2.949 -0.072 -0.911 0.063 0.325
H 2.746 -0.213 -2.156 -0.309 0.249 -0.178
H 0.436 0.644 -1.839 0.566 -0.861 0.749

Bond to hydrogen, length, relaxed length, force on H away from its neighbour:
C1–H17 1.060 1.062 0.130
C5–H18 1.055 1.081 0.899
C6–H19 1.089 1.084 -0.102
C7–H20 1.108 1.095 -0.496
O8–H21 1.026 0.965 -2.195
C10–H22 1.114 1.079 -1.036
C11–H23 1.079 1.078 0.027
C14–H24 1.020 1.090 2.649
C14–H25 1.129 1.090 -1.173
C14–H26 1.114 1.085 -0.967
C15–H27 1.085 1.080 0.033
C16–H28 1.128 1.083 -1.270

## N#CCC(=O)OC(=O)CC(F)(F)F

Energy above the relaxed shape: 0.206 eV

17
positions, forces
N -2.370 -0.141 -1.411 0.268 1.557 1.887
C -2.227 0.595 -0.502 -0.027 -1.178 -1.344
C -1.957 1.515 0.632 -1.372 -0.836 -0.221
C -0.594 2.109 0.605 -0.007 -2.302 -1.426
O -0.349 3.186 0.938 0.886 2.626 0.957
O 0.391 1.308 -0.029 -0.112 1.423 -0.069
C 0.495 0.032 0.342 -0.119 -0.617 -0.344
O -0.017 -0.389 1.336 0.172 -0.460 0.208
C 1.275 -0.708 -0.723 -0.772 -0.824 0.131
C 1.713 -2.073 -0.272 0.311 -1.265 -0.146
F 0.705 -2.920 -0.046 -0.190 0.462 0.112
F 2.458 -2.670 -1.223 -0.003 0.438 -0.175
F 2.471 -2.050 0.821 -0.047 0.339 0.226
H -2.707 2.321 0.608 0.435 -0.270 0.166
H -2.045 0.941 1.567 -0.137 0.216 -0.287
H 2.150 -0.149 -0.987 0.371 0.344 -0.244
H 0.632 -0.863 -1.617 0.343 0.347 0.569

Bond to hydrogen, length, relaxed length, force on H away from its neighbour:
C3–H14 1.101 1.086 -0.497
C3–H15 1.101 1.089 -0.345
C9–H16 1.071 1.087 0.543
C9–H17 1.112 1.091 -0.704

## C=C[C@H](S/C=C\OC(F)(F)F)C1CCC1

Energy above the relaxed shape: 0.238 eV

28
positions, forces
C 0.510 -1.877 -2.331 0.124 -0.075 -0.131
C 0.971 -1.372 -1.187 -1.055 0.178 0.144
C 0.013 -0.822 -0.138 5.565 0.220 1.541
S 0.464 0.949 0.192 -0.374 -0.402 -0.226
C 0.102 1.607 -1.380 0.005 0.140 0.025
C 0.077 2.909 -1.647 -0.007 -0.020 -0.019
O 0.381 3.814 -0.638 -0.007 0.008 0.011
C -0.058 5.070 -0.832 0.016 -0.015 0.013
F -1.385 5.132 -0.943 -0.020 0.001 -0.007
F 0.315 5.797 0.202 0.002 0.009 0.012
F 0.449 5.618 -1.940 0.004 0.003 -0.018
C 0.299 -1.528 1.208 -0.771 0.144 -0.483
C -0.100 -3.018 1.287 -0.019 -0.040 0.044
C -0.612 -2.753 2.720 0.008 0.016 0.012
C -0.687 -1.251 2.366 0.017 -0.085 0.074
H -0.551 -1.902 -2.544 0.007 -0.004 -0.014
H 1.177 -2.283 -3.076 -0.006 -0.016 -0.037
H 2.038 -1.349 -0.990 -0.147 0.094 0.193
H -0.953 -0.895 -0.408 -3.332 -0.274 -0.921
H -0.069 0.911 -2.188 0.009 -0.005 -0.010
H -0.116 3.323 -2.623 0.001 0.009 -0.016
H 1.329 -1.393 1.546 -0.024 0.137 -0.251
H -0.925 -3.228 0.604 0.021 -0.007 0.014
H 0.679 -3.763 1.140 0.000 -0.009 0.004
H 0.165 -2.946 3.458 -0.009 0.000 -0.005
H -1.528 -3.248 3.029 -0.023 -0.020 0.022
H -1.669 -0.985 1.971 0.004 0.004 0.010
H -0.401 -0.524 3.121 0.007 0.011 0.017

Bond to hydrogen, length, relaxed length, force on H away from its neighbour:
C1–H16 1.082 1.082 -0.004
C1–H17 1.079 1.079 0.028
C2–H18 1.085 1.085 -0.107
C3–H19 1.006 1.093 3.468
C5–H20 1.080 1.080 0.009
C6–H21 1.078 1.078 0.018
C12–H22 1.092 1.092 -0.083
C13–H23 1.091 1.091 -0.023
C13–H24 1.088 1.088 0.006
C14–H25 1.089 1.089 -0.010
C14–H26 1.086 1.086 0.035
C15–H27 1.091 1.091 -0.006
C15–H28 1.086 1.086 0.021

## N#C[C@](O)(S)Cc1ccco1

Energy above the relaxed shape: 0.757 eV

18
positions, forces
N 0.508 0.575 -4.111 0.002 0.002 0.003
C 0.250 0.204 -3.046 0.002 -0.006 0.001
C -0.067 -0.224 -1.675 -0.028 0.014 -0.016
O 0.203 -1.596 -1.619 0.004 0.009 0.008
S -1.824 0.170 -1.319 -0.001 -0.005 -0.008
C 0.798 0.581 -0.685 -0.004 0.020 0.033
C 0.411 0.336 0.726 -0.214 0.222 0.526
C -0.065 1.133 1.713 -0.584 -0.190 1.878
C -0.334 0.320 2.963 4.332 -4.024 -10.887
C 0.061 -0.961 2.461 -0.958 2.057 1.772
O 0.496 -0.957 1.168 -0.288 0.182 0.794
H 0.101 -1.866 -0.698 -0.007 -0.022 -0.006
H -2.287 -0.461 -2.406 0.007 0.002 0.010
H 1.833 0.288 -0.866 0.002 0.001 0.010
H 0.697 1.643 -0.895 -0.003 0.010 -0.001
H -0.237 2.192 1.639 0.038 0.060 -0.162
H -0.661 0.571 3.814 -2.361 1.806 6.147
H 0.069 -1.915 2.954 0.060 -0.140 -0.103

Bond to hydrogen, length, relaxed length, force on H away from its neighbour:
O4–H12 0.965 0.965 0.001
S5–H13 1.339 1.339 -0.011
C6–H14 1.091 1.091 0.000
C6–H15 1.087 1.087 0.010
C8–H16 1.075 1.075 0.064
C9–H17 0.946 1.075 6.828
C10–H18 1.074 1.074 0.078